Geometry (calculated, isolated molecules, Å, at the energy minimum)

FC(F)(F)[C@H]1C=C[C@@H](Br)C=C1, C7H6BrF3:

Rotational constants (GHz): 1.781, 0.386, 0.384

17
FC(F)(F)[C@H]1C=C[C@@H](Br)C=C1 C7H6BrF3
C -0.78 -0.71 -0.14
F -0.14 -0.38 -2.40
H -2.05 1.10 -0.19
F -0.80 -2.35 -1.83
C -1.07 0.74 0.11
H -1.53 -1.32 0.37
H 2.41 -0.65 1.22
H -0.47 2.60 0.87
H 0.85 -2.16 0.17
F -2.22 -0.75 -2.00
C 1.44 -0.30 0.90
C 1.14 1.14 1.14
H 1.33 1.42 2.18
Br 2.49 2.23 0.18
C -0.21 1.57 0.70
C 0.58 -1.13 0.32
C -0.98 -1.04 -1.61

FC(F)(F)[C@H]1C=C[C@@H](C2CC2)C=C1, C10H11F3:

Rotational constants (GHz): 1.843, 0.423, 0.409

24
FC(F)(F)[C@H]1C=C[C@@H](C2CC2)C=C1 C10H11F3
F -0.79 -0.96 -2.78
H 0.43 2.81 2.03
H -0.58 -2.91 -0.14
H -1.05 -1.32 1.59
H -0.93 3.58 1.09
C 1.26 0.53 -0.20
C 0.27 0.30 0.90
C -0.34 -1.07 0.82
C -0.09 -1.95 -0.15
H -1.40 1.39 -0.02
C 0.19 -1.85 -2.61
C 1.54 -0.34 -1.17
C 0.88 -1.69 -1.26
H -1.19 1.19 3.06
H 1.77 1.49 -0.19
H 1.65 -2.47 -1.27
F 1.06 -1.68 -3.62
C -0.53 2.68 1.55
H 2.26 -0.09 -1.93
C -0.81 1.37 0.88
F -0.34 -3.07 -2.74
H -2.55 1.96 2.13
H 0.79 0.39 1.86
C -1.50 1.72 2.17

FC(F)(F)[C@H]1C=C[C@H](C2CC2)C=C1, C10H11F3:

Rotational constants (GHz): 2.261, 0.389, 0.363

24
FC(F)(F)[C@H]1C=C[C@H](C2CC2)C=C1 C10H11F3
H -1.32 0.54 -0.97
H -3.45 0.00 0.10
H -3.59 -1.50 1.12
C -3.08 -0.99 0.32
H 0.30 -1.22 -1.85
H 1.08 1.70 2.13
C 2.09 0.63 0.48
F 4.02 1.44 -0.63
H -1.14 -1.91 0.85
C 0.49 -0.56 -1.01
H 2.78 0.10 1.15
C -2.57 -1.81 -0.83
C -0.72 -0.07 -0.28
H -2.61 -1.37 -1.82
C 1.74 -0.26 -0.68
C 0.89 1.09 1.25
H -1.18 1.14 1.51
C 2.90 1.83 -0.00
C -0.36 0.78 0.90
H -2.74 -2.88 -0.81
F 3.28 2.60 1.03
C -1.61 -1.22 0.15
H 2.56 -0.67 -1.25
F 2.22 2.60 -0.85

FC(F)(F)[C@H]1C=C[C@@H]([SiH3])C=C1, C7H9F3Si:

Rotational constants (GHz): 1.732, 0.615, 0.608

20
FC(F)(F)[C@H]1C=C[C@@H]([SiH3])C=C1 C7H9F3Si
H 1.70 1.92 0.50
C 0.97 1.11 0.53
C -1.38 0.34 0.67
F 1.99 -2.68 -0.40
H -2.44 0.56 0.75
C -0.96 -0.91 0.87
Si -0.75 2.02 -1.45
H -0.71 2.34 0.95
C 0.48 -1.32 0.80
F 0.46 -1.69 -1.54
H 2.46 -0.33 0.85
H -0.44 0.91 -2.37
C 0.72 -2.26 -0.37
C 1.41 -0.13 0.73
H -1.68 -1.69 1.10
F -0.05 -3.35 -0.27
H -2.16 2.42 -1.61
H 0.73 -1.92 1.68
C -0.46 1.47 0.33
H 0.12 3.18 -1.75

FC(F)(F)[C@H]1C=C[C@H]([SiH3])C=C1, C7H9F3Si:

Rotational constants (GHz): 2.353, 0.502, 0.471

20
FC(F)(F)[C@H]1C=C[C@H]([SiH3])C=C1 C7H9F3Si
C 1.33 0.66 0.48
F -3.50 0.00 -0.98
C -0.48 -1.01 0.85
H -0.89 -1.85 1.40
H 3.49 1.14 -1.18
F -3.25 -1.54 0.50
C 0.40 1.33 -0.47
H 1.72 1.39 1.20
C -1.29 -0.50 -0.31
H 3.80 -0.59 0.47
C -2.75 -0.37 0.07
C -0.78 0.81 -0.84
H 0.71 2.27 -0.90
H 2.39 -0.99 -1.45
F -2.95 0.52 1.04
H -1.29 -1.25 -1.12
C 0.69 -0.48 1.21
Si 2.84 0.02 -0.47
H 1.22 -0.90 2.05
H -1.40 1.33 -1.55

FC(F)(F)[C@H]1C=C[C@@H](c2ccccc2)C=C1, C13H11F3:

Rotational constants (GHz): 1.199, 0.298, 0.274

27
FC(F)(F)[C@H]1C=C[C@@H](c2ccccc2)C=C1 C13H11F3
F 0.80 4.28 0.09
C -1.03 -2.58 -0.51
C -1.94 -3.24 0.30
C 1.70 -0.31 -0.32
C 1.58 2.16 -0.62
H -0.66 -3.05 -1.41
H 2.29 2.70 -1.25
C -0.57 -1.30 -0.18
C -0.18 0.69 -1.61
C -2.40 -2.63 1.46
H -2.32 -0.88 2.70
H -3.11 -3.15 2.10
H -0.70 0.29 1.25
F 0.43 2.62 1.41
H 0.64 -1.24 -1.91
H 2.21 -1.18 0.07
F 2.42 3.40 1.20
C 2.21 0.90 -0.11
H 3.13 1.01 0.45
C 1.30 3.11 0.53
C 0.42 -0.57 -1.06
C -1.96 -1.36 1.80
H -2.28 -4.23 0.03
H -0.18 2.77 -1.82
H -1.09 0.58 -2.18
C -1.05 -0.70 0.99
C 0.32 1.91 -1.40